## Electron affinities of radicals (calculated, gas phase, 298.15 K, machine-learned potential, ±1.8 kJ/mol)

{"radical": "CCC[C](C)C(N)=O", "anion": "CCC[C-](C)C(N)=O", "electron_affinity_kj_per_mol": 122.8}
{"radical": "CCCC(C)C([NH])=O", "anion": "CCCC(C)C([NH-])=O", "electron_affinity_kj_per_mol": 278.8}
{"radical": "CCC[C](C)C=O", "anion": "CCC[C-](C)C=O", "electron_affinity_kj_per_mol": 151.5}
{"radical": "CCCC(C)C[O]", "anion": "CCCC(C)C[O-]", "electron_affinity_kj_per_mol": 183.8}
{"radical": "CCCC(C)[NH]", "anion": "CCCC(C)[NH-]", "electron_affinity_kj_per_mol": 88.4}
{"radical": "CCCC(C)[O]", "anion": "CCCC(C)[O-]", "electron_affinity_kj_per_mol": 189.0}
{"radical": "CCCC(C)[S]", "anion": "CCCC(C)[S-]", "electron_affinity_kj_per_mol": 204.8}
{"radical": "CCC[C](C)S(C)(=O)=O", "anion": "CCC[C-](C)S(C)(=O)=O", "electron_affinity_kj_per_mol": 168.7}
{"radical": "[CH2]S(=O)(=O)C(C)CCC", "anion": "[CH2-]S(=O)(=O)C(C)CCC", "electron_affinity_kj_per_mol": 217.7}